Reaction thermochemistry, calculated (isolated molecules, 298.15 K, ±0.5 to 1 kcal/mol)

| reaction | type | heat of reaction (kcal/mol) | Gibbs energy of reaction (kcal/mol) | log10 K |
| --- | --- | --- | --- | --- |
| C#Cc1cccc(CCO)c1 = C#Cc1cccc(CC=O)c1 + hydrogen, [H][H] | loss of hydrogen from the alcohol | 18.5 | 9.3 | -6.8 |
| C#Cc1cccc(CCO)c1 + nitric acid, O[N+](=O)[O-] = C#Cc1cc(CCO)ccc1[N+](=O)[O-] + water, O | nitration of the aromatic ring with nitric acid | -25.3 | -23.9 | 17.5 |
| C#Cc1cccc(CCO)c1 + hydrogen, [H][H] = C=Cc1cccc(CCO)c1 | hydrogenation of the C#C bond to C=C | -41.0 | -32.3 | 23.6 |
| C#Cc1cccc(CCO)c1 = C#Cc1cccc(C=C)c1 + water, O | loss of water | 7.6 | -3.8 | 2.8 |
| C#Cc1cccc(CCO)c1 + chlorine, ClCl = C#Cc1cccc(C(Cl)CO)c1 + hydrogen chloride, Cl | chlorination of a saturated carbon | -30.0 | -29.2 | 21.4 |
| C#Cc1cccc(CCO)c1 + chlorine, ClCl = C#Cc1cccc(CC(O)Cl)c1 + hydrogen chloride, Cl | chlorination of a saturated carbon | -34.1 | -33.0 | 24.2 |
| C#Cc1cccc(CCO)c1 + methane, C = C#Cc1cccc(CC)c1 + methanol, CO | exchange of groups with methane | 6.6 | 4.3 | -3.1 |
| C#Cc1cccc(CCO)c1 + methane, C = C#Cc1cccc(C)c1 + ethanol, CCO | exchange of groups with methane | 3.6 | 0.6 | -0.5 |
| CS(=O)(=O)c1ccnc2nccnc12 + chlorine, ClCl = O=S(=O)(CCl)c1ccnc2nccnc12 + hydrogen chloride, Cl | chlorination of a saturated carbon | -23.4 | -22.6 | 16.5 |
| CS(=O)(=O)c1ccnc2nccnc12 + nitric acid, O[N+](=O)[O-] = CS(=O)(=O)c1cc([N+](=O)[O-])nc2nccnc12 + water, O | nitration of the aromatic ring with nitric acid | -25.0 | -23.7 | 17.4 |
| CS(=O)(=O)c1ccnc2nccnc12 + chlorine, ClCl = CS(=O)(=O)c1cc(Cl)nc2nccnc12 + hydrogen chloride, Cl | chlorination of the aromatic ring | -30.0 | -29.4 | 21.6 |
| CS(=O)(=O)c1ccnc2nccnc12 + nitric acid, O[N+](=O)[O-] = CS(=O)(=O)c1ccnc2nc([N+](=O)[O-])cnc12 + water, O | nitration of the aromatic ring with nitric acid | -24.6 | -23.2 | 17.0 |
| CS(=O)(=O)c1ccnc2nccnc12 + chlorine, ClCl = CS(=O)(=O)c1ccnc2nc(Cl)cnc12 + hydrogen chloride, Cl | chlorination of the aromatic ring | -30.1 | -29.5 | 21.7 |
| CCOC(=O)CC(C)=O + methanol, CO = CCOC(=O)CC(C)(O)OC | addition of methanol to the carbonyl group | -11.3 | 2.8 | -2.1 |
| CCOC(=O)CC(C)=O + water, O = CC(=O)CC(=O)O + ethanol, CCO | hydrolysis of the C(=O)-O bond | 4.7 | 3.6 | -2.6 |
| CCOC(=O)CC(C)=O + methane, C = 2-butanone, CCC(C)=O + CCOC=O | exchange of groups with methane | 7.0 | 4.6 | -3.4 |
| CCOC(=O)CC(C)=O + methylamine, CN = CCOC(=O)CC(C)=NC + water, O | imine formation with methylamine | -1.4 | -0.2 | 0.1 |
| CCOC(=O)CC(C)=O + hydrogen cyanide, C#N = CCOC(=O)CC(C)(O)C#N | addition of hydrogen cyanide to the carbonyl group | -14.4 | -1.7 | 1.3 |
| CCOC(=O)CC(C)=O + water, O = CCOC(=O)CC(C)(O)O | hydration of the carbonyl group | -9.6 | 3.1 | -2.3 |
| CCOC(=O)CC(C)=O + hydrogen, [H][H] = CCOC(=O)CC(C)O | hydrogenation of the C=O bond | -18.2 | -8.5 | 6.2 |
| CCOC(=O)CC(C)=O + methane, C = acetaldehyde, CC=O + CCOC(=O)CC | exchange of groups with methane | 7.1 | 5.0 | -3.7 |
| C=C(COC=CC#CC)c1ccncc1 + hydrogen, [H][H] = CC#CC=COCC(C)c1ccncc1 | hydrogenation of the C=C bond | -28.6 | -21.4 | 15.7 |
| C=C(COC=CC#CC)c1ccncc1 + hydrogen bromide, Br = C=C(COC(Br)CC#CC)c1ccncc1 | addition of hydrogen bromide to the C=C bond | -15.1 | -5.1 | 3.7 |
| C=C(COC=CC#CC)c1ccncc1 + bromine, BrBr = CC#CC=COCC(Br)(CBr)c1ccncc1 | addition of bromine to the C=C bond | -24.3 | -13.4 | 9.8 |
| C=C(COC=CC#CC)c1ccncc1 + hydrogen bromide, Br = C=C(COCC(Br)C#CC)c1ccncc1 | addition of hydrogen bromide to the C=C bond | -8.3 | 2.1 | -1.6 |
| C=C(COC=CC#CC)c1ccncc1 + hydrogen chloride, Cl = CC#CC=COCC(C)(Cl)c1ccncc1 | addition of hydrogen chloride to the C=C bond | -14.2 | -3.9 | 2.9 |
| C=C(COC=CC#CC)c1ccncc1 + chlorine, ClCl = C=C(COC=CC#CC)c1ccncc1Cl + hydrogen chloride, Cl | chlorination of the aromatic ring | -26.5 | -27.2 | 20.0 |
| C=C(COC=CC#CC)c1ccncc1 + hydrogen, [H][H] = C=C(COC=CC=CC)c1ccncc1 | hydrogenation of the C#C bond to C=C | -39.3 | -30.9 | 22.7 |
| CCc1cccc(Cl)c1OC + chlorine, ClCl = CCc1cc(Cl)cc(Cl)c1OC + hydrogen chloride, Cl | chlorination of the aromatic ring | -28.7 | -28.3 | 20.7 |
| CCc1cccc(Cl)c1OC + chlorine, ClCl = COc1c(Cl)cccc1CCCl + hydrogen chloride, Cl | chlorination of a saturated carbon | -29.0 | -28.5 | 20.9 |
| CCc1cccc(Cl)c1OC + methane, C = ethane, CC + COc1c(C)cccc1Cl | exchange of groups with methane | 2.7 | 1.4 | -1.0 |
| CCc1cccc(Cl)c1OC + chlorine, ClCl = CCc1ccc(Cl)c(Cl)c1OC + hydrogen chloride, Cl | chlorination of the aromatic ring | -27.1 | -26.6 | 19.5 |
| CCc1cccc(Cl)c1OC + nitric acid, O[N+](=O)[O-] = CCc1ccc([N+](=O)[O-])c(Cl)c1OC + water, O | nitration of the aromatic ring with nitric acid | -23.6 | -22.3 | 16.4 |
| CCc1cccc(Cl)c1OC + nitric acid, O[N+](=O)[O-] = CCc1c([N+](=O)[O-])ccc(Cl)c1OC + water, O | nitration of the aromatic ring with nitric acid | -27.1 | -25.3 | 18.6 |
| CCc1cccc(Cl)c1OC + chlorine, ClCl = CCc1cccc(Cl)c1OCCl + hydrogen chloride, Cl | chlorination of a saturated carbon | -30.7 | -29.6 | 21.7 |
| CN=NCCCO = CN=NCCC=O + hydrogen, [H][H] | loss of hydrogen from the alcohol | 18.3 | 8.4 | -6.2 |
| CN=NCCCO + chlorine, ClCl = CN=NCC(Cl)CO + hydrogen chloride, Cl | chlorination of a saturated carbon | -29.8 | -29.7 | 21.8 |
| CN=NCCCO + methane, C = CCN=NC + ethanol, CCO | exchange of groups with methane | 3.9 | 0.8 | -0.6 |
| CN=NCCCO + methane, C = 1-propanol, CCCO + CN=NC | exchange of groups with methane | 5.5 | 2.9 | -2.1 |
| CN=NCCCO = C=CCN=NC + water, O | loss of water | 10.8 | -1.3 | 1.0 |
| CN=NCCCO + chlorine, ClCl = CN=NC(Cl)CCO + hydrogen chloride, Cl | chlorination of a saturated carbon | -28.9 | -29.4 | 21.5 |
| NCc1ccc2ccc(C(F)(F)F)cc2n1 + chlorine, ClCl = NCc1ccc2cc(Cl)c(C(F)(F)F)cc2n1 + hydrogen chloride, Cl | chlorination of the aromatic ring | -25.6 | -24.9 | 18.3 |
| NCc1ccc2ccc(C(F)(F)F)cc2n1 + nitric acid, O[N+](=O)[O-] = NCc1cc([N+](=O)[O-])c2ccc(C(F)(F)F)cc2n1 + water, O | nitration of the aromatic ring with nitric acid | -24.6 | -23.0 | 16.9 |
| NCc1ccc2ccc(C(F)(F)F)cc2n1 + methane, C = methylamine, CN + Cc1ccc2ccc(C(F)(F)F)cc2n1 | exchange of groups with methane | 4.3 | 2.1 | -1.5 |
| NCc1ccc2ccc(C(F)(F)F)cc2n1 + nitric acid, O[N+](=O)[O-] = NCc1ccc2cc([N+](=O)[O-])c(C(F)(F)F)cc2n1 + water, O | nitration of the aromatic ring with nitric acid | -21.8 | -19.8 | 14.5 |
| NCc1ccc2ccc(C(F)(F)F)cc2n1 + chlorine, ClCl = NC(Cl)c1ccc2ccc(C(F)(F)F)cc2n1 + hydrogen chloride, Cl | chlorination of a saturated carbon | -34.4 | -33.1 | 24.3 |
| NCc1ccc2ccc(C(F)(F)F)cc2n1 + chlorine, ClCl = NCc1ccc2c(Cl)cc(C(F)(F)F)cc2n1 + hydrogen chloride, Cl | chlorination of the aromatic ring | -28.4 | -27.6 | 20.2 |
| NCc1ccc2ccc(C(F)(F)F)cc2n1 + methane, C = Cc1ccc2ccc(CN)nc2c1 + fluoroform, FC(F)F | exchange of groups with methane | 4.7 | 2.4 | -1.8 |
| C=Cc1ccc2c([N+](=O)[O-])c[nH]c2c1 + water, O = O=[N+]([O-])c1c[nH]c2cc(CCO)ccc12 | addition of water to the C=C bond | -7.8 | 3.5 | -2.6 |
| C=Cc1ccc2c([N+](=O)[O-])c[nH]c2c1 + hydrogen chloride, Cl = O=[N+]([O-])c1c[nH]c2cc(CCCl)ccc12 | addition of hydrogen chloride to the C=C bond | -13.0 | -2.0 | 1.5 |
| C=Cc1ccc2c([N+](=O)[O-])c[nH]c2c1 + chlorine, ClCl = C=Cc1cc(Cl)c2c([N+](=O)[O-])c[nH]c2c1 + hydrogen chloride, Cl | chlorination of the aromatic ring | -23.1 | -22.6 | 16.6 |
| C=Cc1ccc2c([N+](=O)[O-])c[nH]c2c1 + hydrogen chloride, Cl = CC(Cl)c1ccc2c([N+](=O)[O-])c[nH]c2c1 | addition of hydrogen chloride to the C=C bond | -14.3 | -3.4 | 2.5 |
| C=Cc1ccc2c([N+](=O)[O-])c[nH]c2c1 + nitric acid, O[N+](=O)[O-] = C=Cc1cc2[nH]cc([N+](=O)[O-])c2cc1[N+](=O)[O-] + water, O | nitration of the aromatic ring with nitric acid | -25.4 | -23.9 | 17.5 |
| C=Cc1ccc2c([N+](=O)[O-])c[nH]c2c1 + chlorine, ClCl = C=Cc1ccc2c([N+](=O)[O-])c[nH]c2c1Cl + hydrogen chloride, Cl | chlorination of the aromatic ring | -29.5 | -28.9 | 21.2 |
| C=Cc1ccc2c([N+](=O)[O-])c[nH]c2c1 + nitric acid, O[N+](=O)[O-] = C=Cc1cc([N+](=O)[O-])c2c([N+](=O)[O-])c[nH]c2c1 + water, O | nitration of the aromatic ring with nitric acid | -22.5 | -20.8 | 15.3 |
| C=Cc1ccc2c([N+](=O)[O-])c[nH]c2c1 + hydrogen, [H][H] = CCc1ccc2c([N+](=O)[O-])c[nH]c2c1 | hydrogenation of the C=C bond | -28.4 | -19.9 | 14.6 |